Vibrations (computed, gas phase, harmonic)

**CO[C@@H]1CC[C@@H](C[C@@H](N)Cc2c(Cl)cccc2SC)[C@H]2C[C@@H]2C1, C19H28ClNOS**

Frequencies (harmonic, cm-1): 10, 25, 30, 44, 55, 68, 74, 80, 105, 132, 147, 173, 180, 187, 215, 221, 238, 262, 263, 274, 278, 293, 309, 329, 346, 366, 394, 409, 422, 428, 445, 468, 491, 496, 518, 542, 544, 559, 564, 640, 738, 740, 747, 781, 786, 801, 831, 841, 847, 862, 892, 895, 899, 904, 947, 949, 973, 974, 983, 989, 1000, 1017, 1023, 1047, 1061, 1070, 1079, 1102, 1111, 1116, 1122, 1130, 1147, 1150, 1156, 1172, 1184, 1185, 1193, 1212, 1225, 1230, 1239, 1245, 1260, 1264, 1266, 1281, 1296, 1305, 1321, 1330, 1344, 1357, 1360, 1365, 1384, 1391, 1398, 1404, 1409, 1430, 1458, 1462, 1473, 1476, 1478, 1480, 1489, 1492, 1494, 1498, 1501, 1505, 1517, 1520, 1603, 1623, 1662, 2950, 2997, 3007, 3009, 3010, 3021, 3038, 3040, 3045, 3050, 3055, 3060, 3066, 3083, 3086, 3100, 3117, 3132, 3134, 3136, 3141, 3146, 3193, 3218, 3221, 3227, 3494, 3576
Zero-point energy: 276.6 kcal/mol
Entropy at 298.15 K (vibrations below 60 cm^-1 counted as 60): 683.2 J/(mol K)
Rotational constants (GHz): 0.482, 0.090, 0.078

**CO[C@@H]1CC[C@@H](C[C@@H](N)Cc2c(Cl)cccc2SC)[C@H]2C[C@H]2C1, C19H28ClNOS**

Frequencies (harmonic, cm-1): 8, 18, 26, 43, 52, 64, 68, 82, 102, 112, 135, 183, 188, 191, 209, 224, 255, 262, 267, 273, 276, 297, 310, 313, 340, 352, 399, 415, 431, 436, 447, 473, 494, 497, 530, 540, 549, 557, 602, 643, 731, 738, 742, 778, 781, 786, 833, 838, 841, 871, 878, 883, 897, 912, 924, 957, 969, 974, 982, 990, 1006, 1021, 1036, 1043, 1056, 1076, 1090, 1100, 1108, 1116, 1123, 1137, 1147, 1151, 1169, 1174, 1183, 1187, 1191, 1203, 1224, 1226, 1234, 1246, 1261, 1270, 1286, 1298, 1313, 1325, 1330, 1345, 1353, 1357, 1369, 1372, 1396, 1403, 1411, 1420, 1429, 1438, 1443, 1464, 1466, 1475, 1478, 1480, 1484, 1496, 1497, 1497, 1500, 1505, 1515, 1518, 1605, 1623, 1657, 2974, 2990, 2995, 3007, 3019, 3024, 3024, 3029, 3045, 3046, 3051, 3065, 3068, 3076, 3084, 3099, 3134, 3135, 3137, 3146, 3146, 3151, 3193, 3218, 3227, 3232, 3496, 3580
Zero-point energy: 276.9 kcal/mol
Entropy at 298.15 K (vibrations below 60 cm^-1 counted as 60): 684.4 J/(mol K)
Rotational constants (GHz): 0.330, 0.110, 0.100